# Vibrations, calculated (isolated molecules, harmonic)

## COc1nnc2nnccc2c1S[C@H]1C[C@@H]1NC(=O)c1nnco1, C13H11N7O3S

Harmonic vibrations (cm^-1): 14, 26, 39, 49, 53, 74, 85, 106, 118, 144, 165, 198, 202, 211, 214, 227, 284, 294, 323, 357, 370, 382, 420, 435, 459, 470, 517, 531, 554, 576, 589, 629, 646, 668, 682, 723, 732, 765, 795, 828, 842, 850, 853, 870, 872, 925, 937, 966, 981, 996, 998, 1008, 1011, 1027, 1031, 1076, 1080, 1100, 1114, 1122, 1145, 1170, 1182, 1198, 1210, 1220, 1247, 1266, 1270, 1285, 1324, 1349, 1381, 1387, 1395, 1418, 1476, 1488, 1496, 1508, 1512, 1536, 1537, 1557, 1590, 1599, 1624, 1768, 3065, 3151, 3155, 3160, 3170, 3201, 3203, 3218, 3247, 3302, 3601
Zero-point energy: 156.1 kcal/mol
Entropy at 298.15 K (vibrations below 60 cm^-1 counted as 60): 625.3 J/(mol K)
Rotational constants (GHz): 0.367, 0.142, 0.130

## C[C@H]1C[C@H](Cl)CC[C@H]1Oc1ccccn1, C12H16ClNO

Harmonic vibrations (cm^-1): 35, 51, 67, 129, 144, 154, 193, 219, 248, 292, 344, 359, 365, 418, 448, 459, 517, 533, 587, 619, 629, 666, 726, 749, 793, 798, 864, 872, 878, 882, 897, 966, 980, 993, 1001, 1005, 1005, 1023, 1055, 1062, 1107, 1114, 1126, 1128, 1159, 1175, 1188, 1215, 1270, 1286, 1296, 1316, 1318, 1341, 1346, 1357, 1372, 1383, 1390, 1409, 1412, 1415, 1470, 1475, 1486, 1493, 1502, 1511, 1512, 1620, 1648, 3030, 3036, 3038, 3043, 3054, 3087, 3091, 3100, 3106, 3110, 3110, 3119, 3179, 3192, 3215, 3221
Zero-point energy: 165.3 kcal/mol
Entropy at 298.15 K (vibrations below 60 cm^-1 counted as 60): 483.8 J/(mol K)
Rotational constants (GHz): 1.297, 0.274, 0.258